## Geometry, computed (gas phase, Å, at the energy minimum)

### O=C(Nc1ccc2c3c(c(C(F)F)cc2c1)CCN3)n1cncn1, C16H13F2N5O

Rotational constants (GHz): 0.631, 0.090, 0.080

37
O=C(Nc1ccc2c3c(c(C(F)F)cc2c1)CCN3)n1cncn1
O -1.1340 -1.9615 3.9004
C -1.3667 -2.6042 2.9056
N -1.1266 -2.2992 1.6152
C -0.5324 -1.1303 1.1042
C 0.0245 -0.1371 1.9436
C 0.6002 0.9721 1.3778
C 0.6492 1.1484 -0.0225
C 1.2240 2.2811 -0.6484
C 1.2731 2.4079 -2.0175
C 0.7436 1.3966 -2.8385
C 0.7905 1.5239 -4.3242
F 0.0839 2.6141 -4.7390
F 2.0696 1.7178 -4.7516
C 0.1613 0.2874 -2.2728
C 0.1020 0.1422 -0.8629
C -0.4894 -0.9909 -0.2638
C 2.0133 3.6766 -2.3558
C 1.9540 4.4292 -1.0181
N 1.8563 3.3519 -0.0159
N -1.9838 -3.8871 3.0252
C -2.3529 -4.5062 4.1684
N -2.8836 -5.6765 3.8987
C -2.8157 -5.7311 2.5370
N -2.2809 -4.6763 1.9594
H -1.4272 -3.0014 0.9540
H -0.0061 -0.2625 3.0124
H 1.0410 1.7182 2.0248
H 0.3913 0.6508 -4.8375
H -0.2591 -0.4890 -2.8997
H -0.9126 -1.7596 -0.8997
H 3.0449 3.4437 -2.6278
H 1.5701 4.2408 -3.1722
H 1.0631 5.0635 -0.9884
H 2.8316 5.0435 -0.8359
H 1.4612 3.6292 0.8689
H -2.2085 -4.0570 5.1341
H -3.1693 -6.5689 1.9627

### O=C(C[C@@H]1CO1)C[C@@H](O)OC(F)(F)F, C7H9F3O4

Rotational constants (GHz): 1.049, 0.469, 0.378

23
O=C(C[C@@H]1CO1)C[C@@H](O)OC(F)(F)F
O 2.0608 -0.1897 0.5635
C 0.9599 -0.1499 1.0781
C 0.4898 -1.2662 1.9794
C -0.5271 -2.1856 1.3413
C -0.7577 -2.2552 -0.1001
O -1.6862 -1.5853 0.7692
C 0.0242 1.0215 0.8723
C 0.2852 1.7763 -0.4176
O 1.5616 2.2690 -0.5364
O -0.0084 0.8163 -1.4683
C -0.5173 1.3163 -2.6020
F 0.2605 2.2344 -3.1699
F -1.7115 1.8937 -2.4059
F -0.6812 0.3170 -3.4543
H 1.3635 -1.8520 2.2621
H 0.0462 -0.8392 2.8825
H -0.7447 -3.0691 1.9309
H -0.2081 -1.6001 -0.7645
H -1.1302 -3.1730 -0.5340
H 0.1703 1.7035 1.7140
H -1.0049 0.6671 0.9008
H -0.4011 2.6137 -0.5219
H 2.1565 1.5366 -0.3192

### c1nc(SCC2CCCCC2)cc2c1CC2, C14H19NS

Rotational constants (GHz): 0.993, 0.227, 0.210

35
c1nc(SCC2CCCCC2)cc2c1CC2
C 1.7083 -2.0105 1.0033
N 0.6537 -1.1856 1.1633
C -0.5806 -1.6653 1.0255
S -1.9518 -0.5759 1.2532
C -1.1188 1.0121 1.4543
C -0.6048 1.6254 0.1583
C -1.7369 2.0422 -0.7752
C -1.1981 2.6730 -2.0550
C -0.2965 3.8630 -1.7441
C 0.8338 3.4602 -0.8032
C 0.2894 2.8236 0.4716
C -0.8953 -3.0062 0.7172
C 0.1988 -3.8208 0.5651
C 1.4969 -3.3353 0.7032
C 2.1335 -4.6820 0.4065
C 0.6652 -5.2305 0.2523
H 2.6858 -1.5616 1.1241
H -1.8681 1.6598 1.9147
H -0.3045 0.8636 2.1609
H 0.0078 0.8724 -0.3469
H -2.3719 2.7692 -0.2547
H -2.3633 1.1793 -1.0076
H -2.0230 2.9798 -2.6998
H -0.6249 1.9228 -2.6084
H 0.1093 4.2836 -2.6657
H -0.8930 4.6496 -1.2714
H 1.4520 4.3255 -0.5584
H 1.4824 2.7392 -1.3099
H -0.2936 3.5668 1.0279
H 1.1092 2.5090 1.1210
H -1.9233 -3.3248 0.6156
H 2.6963 -5.1247 1.2258
H 2.7281 -4.7260 -0.5038
H 0.4155 -5.5872 -0.7449
H 0.3824 -5.9833 0.9852